Relaxed molecules, calculated positions (Å). Atoms in the order of the SMILES, hydrogens last

**C=C[C@@H]1CCC=C[C@@H]1C(F)F**

atom x y z
C1 -0.387 0.026 2.740
C2 -0.091 -0.318 1.488
C3 -0.748 0.283 0.278
C4 -1.466 -0.786 -0.553
C5 -0.500 -1.853 -1.060
C6 0.768 -1.252 -1.590
C7 1.110 0.025 -1.408
C8 0.259 1.000 -0.638
C9 1.126 1.965 0.137
F10 1.931 2.657 -0.717
F11 0.344 2.883 0.768
H12 0.103 -0.441 3.584
H13 -1.128 0.786 2.952
H14 0.668 -1.073 1.313
H15 -1.477 1.018 0.623
H16 -1.940 -0.296 -1.407
H17 -2.257 -1.244 0.042
H18 -0.258 -2.561 -0.262
H19 -0.978 -2.444 -1.843
H20 1.433 -1.898 -2.149
H21 2.028 0.404 -1.837
H22 -0.300 1.625 -1.344
H23 1.760 1.493 0.886

Double bonds: C1=C2, C6=C7

**O=C(Cc1cccs1)[C@@H](O)Br**

atom x y z
O1 0.118 3.025 -0.140
C2 0.214 1.852 0.144
C3 -0.959 1.023 0.622
C4 -0.964 -0.363 0.058
C5 -0.572 -1.524 0.663
C6 -0.635 -2.650 -0.205
C7 -1.068 -2.316 -1.457
S8 -1.407 -0.643 -1.582
C9 1.590 1.207 0.024
O10 2.458 1.998 -0.649
Br11 2.129 0.935 1.938
H12 -1.860 1.577 0.368
H13 -0.895 0.962 1.709
H14 -0.241 -1.564 1.690
H15 -0.374 -3.654 0.085
H16 -1.220 -2.964 -2.304
H17 1.581 0.199 -0.372
H18 2.104 2.899 -0.592

Double bond: O1=C2
Aromatic bonds: C4:C5, C4:S8, C5:C6, C6:C7, C7:S8

**O/C=C/[SiH3]**

atom x y z
O1 -0.966 1.684 -1.568
C2 -0.170 0.787 -0.936
C3 -0.455 0.110 0.182
Si4 0.751 -1.078 0.908
H5 -1.790 1.761 -1.078
H6 0.768 0.676 -1.464
H7 -1.422 0.280 0.649
H8 1.955 -1.087 0.053
H9 1.134 -0.690 2.281
H10 0.194 -2.443 0.974

Double bond: C2=C3

**C[S@@](=O)CC(=O)C[C@@H](O)Cc1ccccc1**

atom x y z
C1 2.385 -3.721 -1.308
S2 1.193 -3.547 0.016
O3 1.835 -2.688 1.050
C4 -0.070 -2.561 -0.852
C5 0.431 -1.404 -1.705
O6 0.889 -1.644 -2.801
C7 0.296 -0.008 -1.167
C8 0.968 0.179 0.192
O9 2.334 -0.171 0.102
C10 0.864 1.628 0.664
C11 -0.559 2.066 0.875
C12 -1.269 1.625 1.994
C13 -2.599 1.983 2.180
C14 -3.242 2.790 1.248
C15 -2.545 3.238 0.132
C16 -1.213 2.878 -0.050
H17 3.160 -4.375 -0.914
H18 2.793 -2.746 -1.560
H19 1.906 -4.169 -2.174
H20 -0.576 -3.275 -1.503
H21 -0.749 -2.246 -0.059
H22 0.743 0.668 -1.896
H23 -0.771 0.222 -1.083
H24 0.477 -0.460 0.933
H25 2.417 -1.048 0.508
H26 1.429 1.704 1.592
H27 1.357 2.265 -0.072
H28 -0.771 1.005 2.728
H29 -3.132 1.637 3.055
H30 -4.276 3.072 1.392
H31 -3.034 3.872 -0.595
H32 -0.673 3.232 -0.919

Double bonds: S2=O3, C5=O6
Aromatic bonds: C11:C12, C11:C16, C12:C13, C13:C14, C14:C15, C15:C16

**C#CC/C(CC(C)(C)C)=N\C**

atom x y z
C1 -2.123 1.690 2.034
C2 -1.007 1.238 1.978
C3 0.335 0.670 1.883
C4 0.387 -0.601 1.033
C5 1.201 -0.560 -0.232
C6 0.527 0.096 -1.455
C7 1.453 -0.121 -2.650
C8 0.323 1.597 -1.259
C9 -0.820 -0.570 -1.732
N10 -0.189 -1.694 1.338
C11 -0.992 -1.786 2.541
H12 -3.103 2.094 2.089
H13 1.009 1.414 1.463
H14 0.699 0.440 2.888
H15 2.144 -0.038 -0.037
H16 1.434 -1.595 -0.485
H17 1.027 0.323 -3.551
H18 2.429 0.337 -2.476
H19 1.606 -1.185 -2.836
H20 1.265 2.094 -1.017
H21 -0.397 1.813 -0.471
H22 -0.058 2.042 -2.180
H23 -1.519 -0.403 -0.913
H24 -0.703 -1.646 -1.856
H25 -1.258 -0.161 -2.644
H26 -0.928 -2.804 2.920
H27 -0.704 -1.094 3.336
H28 -2.035 -1.588 2.290

Double bond: C4=N10
Triple bond: C1#C2

**OCc1cc(-c2ccccc2)no1**

atom x y z
O1 -0.218 4.276 0.240
C2 0.655 3.692 1.186
C3 0.615 2.222 0.970
C4 -0.056 1.434 0.104
C5 0.376 0.117 0.446
C6 -0.020 -1.162 -0.161
C7 -0.938 -1.187 -1.210
C8 -1.316 -2.395 -1.785
C9 -0.778 -3.588 -1.317
C10 0.141 -3.567 -0.270
C11 0.519 -2.364 0.306
N12 1.237 0.139 1.437
O13 1.394 1.481 1.776
H14 -0.224 5.223 0.384
H15 0.345 3.910 2.212
H16 1.682 4.043 1.061
H17 -0.748 1.752 -0.653
H18 -1.361 -0.265 -1.581
H19 -2.028 -2.404 -2.598
H20 -1.070 -4.527 -1.763
H21 0.564 -4.492 0.096
H22 1.231 -2.340 1.118

Aromatic bonds: C3:C4, C3:O13, C4:C5, C5:N12, C6:C7, C6:C11, C7:C8, C8:C9, C9:C10, C10:C11, N12:O13

**CO/C(CC(N)=O)=N/Cc1ccc(Cl)cc1**

atom x y z
C1 -2.717 2.105 0.228
O2 -2.794 0.722 0.578
C3 -1.642 0.173 1.042
C4 -1.850 -1.296 1.302
C5 -1.545 -2.130 0.065
N6 -2.277 -1.805 -1.028
O7 -0.718 -3.020 0.075
N8 -0.602 0.880 1.162
C9 0.660 0.270 1.557
C10 1.607 0.264 0.383
C11 1.896 -0.920 -0.289
C12 2.749 -0.923 -1.390
C13 3.306 0.273 -1.814
Cl14 4.368 0.283 -3.184
C15 3.029 1.469 -1.161
C16 2.178 1.455 -0.064
H17 -3.708 2.367 -0.127
H18 -1.970 2.262 -0.546
H19 -2.450 2.699 1.098
H20 -1.212 -1.658 2.099
H21 -2.891 -1.444 1.582
H22 -2.051 -2.251 -1.898
H23 -2.854 -0.983 -1.024
H24 1.078 0.881 2.358
H25 0.555 -0.750 1.932
H26 1.447 -1.849 0.037
H27 2.977 -1.841 -1.911
H28 3.476 2.388 -1.509
H29 1.950 2.380 0.448

Double bonds: C3=N8, C5=O7
Aromatic bonds: C10:C11, C10:C16, C11:C12, C12:C13, C13:C15, C15:C16

**CC(=O)/C=C/C(=O)OCc1ccco1**

atom x y z
C1 -2.626 2.633 2.475
C2 -1.582 1.821 3.197
O3 -1.591 1.698 4.405
C4 -0.517 1.152 2.409
C5 -0.402 1.238 1.080
C6 0.700 0.537 0.377
O7 1.528 -0.162 0.902
O8 0.652 0.798 -0.941
C9 1.671 0.135 -1.726
C10 1.308 -1.262 -2.039
C11 1.578 -2.449 -1.439
C12 0.914 -3.451 -2.214
C13 0.291 -2.791 -3.222
O14 0.517 -1.456 -3.136
H15 -3.184 2.002 1.785
H16 -3.303 3.063 3.205
H17 -2.160 3.428 1.894
H18 0.195 0.567 2.976
H19 -1.086 1.809 0.469
H20 1.738 0.724 -2.636
H21 2.609 0.166 -1.182
H22 2.162 -2.579 -0.546
H23 0.903 -4.512 -2.046
H24 -0.319 -3.111 -4.046

Double bonds: C2=O3, C4=C5, C6=O7
Aromatic bonds: C10:C11, C10:O14, C11:C12, C12:C13, C13:O14